Electron affinities of radicals (calculated, gas phase, 298.15 K, from a machine-learned potential, ±0.5 kcal/mol)

{"radical": "C=Cc1nc(C([NH])=O)cs1", "anion": "C=Cc1nc(C([NH-])=O)cs1", "electron_affinity_kcal_per_mol": 70.3}
{"radical": "C=Cc1nc(C[NH])cs1", "anion": "C=Cc1nc(C[NH-])cs1", "electron_affinity_kcal_per_mol": 22.3}
{"radical": "C=Cc1nc(C[O])cs1", "anion": "C=Cc1nc(C[O-])cs1", "electron_affinity_kcal_per_mol": 51.8}